Computed positions (bohr) and forces (hartree/bohr, ±0.00018), one bond to hydrogen stretched or pressed. Atoms in the order of the SMILES, hydrogens last

| molecule | bond | relaxed length (bohr) | length (bohr) | force on H, away from its neighbour (hartree/bohr) | energy above the relaxed shape (hartree) |
| --- | --- | --- | --- | --- | --- |
| CP(C)[C@H]1CC[C@@H](F)C1 | C3–H13 | 2.063 | 1.898 | 0.0714 | 0.0054 |
| C=C[C@H](Br)S/C=C\C(=C)C | C1–H11 | 2.045 | 2.454 | -0.0813 | 0.0204 |
| C=C/C=C(\O)C=O | C1–H8 | 2.041 | 1.878 | 0.0761 | 0.0057 |

## CP(C)[C@H]1CC[C@@H](F)C1

23
positions, forces
C -3.575 -3.671 0.427 -0.0001 0.0003 0.0000
P -1.655 -1.952 -1.903 -0.0009 0.0008 -0.0009
C 0.686 -4.423 -2.587 -0.0267 0.0243 -0.0576
C 0.212 0.008 0.282 0.0007 -0.0003 0.0003
C 2.378 1.443 -1.016 -0.0004 0.0003 0.0002
C 2.829 3.680 0.753 0.0001 -0.0002 0.0001
C 0.173 4.520 1.416 -0.0001 0.0003 0.0004
F -0.746 5.998 -0.575 0.0000 0.0000 0.0001
C -1.389 2.093 1.566 -0.0002 0.0001 -0.0004
H -4.625 -5.170 -0.515 -0.0001 -0.0002 -0.0002
H -4.942 -2.390 1.284 0.0002 -0.0001 0.0000
H -2.411 -4.502 1.912 0.0001 -0.0003 0.0004
H 1.448 -5.132 -1.000 0.0283 -0.0261 0.0601
H 2.185 -3.657 -3.771 -0.0008 0.0005 -0.0011
H -0.220 -5.951 -3.631 -0.0003 0.0009 -0.0009
H 1.018 -1.220 1.741 0.0000 0.0002 0.0000
H 1.771 2.134 -2.863 -0.0001 0.0000 0.0000
H 4.049 0.275 -1.286 0.0002 -0.0002 -0.0001
H 3.926 5.215 -0.065 0.0001 0.0000 -0.0001
H 3.774 3.041 2.474 -0.0001 0.0001 -0.0002
H 0.052 5.689 3.105 0.0001 -0.0002 -0.0003
H -1.818 1.610 3.520 -0.0001 0.0000 0.0001
H -3.179 2.419 0.595 0.0001 -0.0001 0.0001

## C=C[C@H](Br)S/C=C\C(=C)C

21
positions, forces
C -4.195 -5.752 4.073 0.0480 -0.0501 -0.0208
C -3.515 -3.335 4.226 0.0040 -0.0037 -0.0019
C -0.930 -2.444 3.584 0.0006 0.0005 0.0002
Br 0.666 -1.105 6.688 -0.0001 0.0001 -0.0001
S -1.139 -0.128 1.123 -0.0001 0.0002 -0.0001
C 2.085 0.391 0.576 0.0001 -0.0003 0.0004
C 3.178 1.687 -1.314 0.0004 0.0006 -0.0006
C 2.052 3.006 -3.461 -0.0001 -0.0001 0.0003
C 3.583 4.197 -5.096 -0.0002 0.0000 -0.0002
C -0.763 3.028 -3.813 0.0005 0.0001 0.0002
H -2.602 -7.480 3.367 -0.0527 0.0573 0.0234
H -6.091 -6.344 4.539 0.0014 -0.0034 -0.0010
H -4.842 -1.897 4.829 -0.0006 -0.0008 0.0001
H 0.295 -3.990 3.016 -0.0005 -0.0001 0.0002
H 3.286 -0.408 2.028 -0.0002 0.0000 0.0000
H 5.223 1.790 -1.222 -0.0004 -0.0001 0.0000
H 5.611 4.187 -4.847 0.0002 -0.0001 0.0001
H 2.833 5.200 -6.709 0.0001 0.0000 0.0001
H -1.502 1.117 -4.019 -0.0002 0.0000 0.0000
H -1.706 3.886 -2.194 -0.0001 -0.0001 0.0000
H -1.261 4.106 -5.491 -0.0001 0.0000 -0.0002

## C=C/C=C(\O)C=O

13
positions, forces
C -0.964 4.889 -0.406 0.0547 -0.0487 0.0033
C -1.432 2.410 -0.188 0.0018 -0.0006 0.0000
C 0.545 0.534 -0.059 -0.0002 -0.0003 0.0000
C 0.135 -1.971 0.164 0.0005 -0.0001 0.0001
O -2.188 -3.004 0.288 -0.0003 -0.0003 0.0001
C 2.231 -3.769 0.293 -0.0005 0.0004 -0.0002
O 1.831 -6.022 0.499 0.0001 -0.0005 0.0001
H -2.359 6.143 -0.489 -0.0566 0.0508 -0.0034
H 0.952 5.599 -0.496 0.0005 -0.0012 0.0001
H -3.358 1.729 -0.101 -0.0002 0.0001 0.0000
H 2.496 1.146 -0.141 -0.0001 0.0000 0.0000
H -1.918 -4.810 0.448 0.0001 0.0002 -0.0001
H 4.150 -2.987 0.195 0.0002 0.0001 0.0000